# Geometry, computed (gas phase, Å, at the energy minimum)

29
C11H12N2O3S
S 0.702 1.600 0.955
H 2.257 -2.820 0.047
H 0.030 3.584 2.122
H 0.814 -1.373 -3.716
H -0.965 -0.146 -2.553
C -0.366 -0.762 -0.585
C -1.070 1.512 0.477
O -2.160 2.866 2.201
H 1.773 3.526 1.705
H 3.089 -3.622 -2.062
C -1.918 1.793 1.703
C -1.428 0.060 0.088
H -2.814 0.472 3.062
O -2.195 -1.662 1.666
C 1.665 -2.185 -1.917
C 1.552 -2.232 -0.526
C 0.745 -1.420 -2.637
C 0.760 3.348 1.352
C -0.255 -0.725 -1.974
N 2.709 -2.840 -2.567
O 0.804 0.859 2.236
C 0.551 -1.532 0.131
H -1.234 2.246 -0.310
H 0.493 -1.580 1.208
H 2.521 -3.077 -3.527
H 0.576 3.924 0.446
N -2.345 0.575 2.176
C -2.000 -0.511 1.383
H -2.291 0.120 -0.583
SMILES: C[S@@](=O)[C@@H]1C(=O)NC(=O)[C@@H]1c1ccc(N)cc1

29
C11H12N2O3S
H 3.228 -1.743 0.419
H 2.684 -2.528 3.886
C -2.502 -0.312 -0.004
N 3.003 -2.081 3.042
O 0.518 0.153 -3.125
H 0.267 2.951 -4.012
H -0.646 3.450 -2.549
O -3.149 -1.219 0.445
N -2.953 0.999 -0.105
O -2.245 3.060 -0.832
C 1.235 -1.120 -0.054
C 1.980 -1.710 2.169
S -0.594 1.096 -2.860
C -0.306 -1.021 1.779
C 0.080 2.750 -2.960
H 1.445 -0.989 -1.109
C -1.087 -0.358 -0.562
H -1.104 -1.042 -1.415
H -1.297 -0.849 2.177
C -0.051 -0.854 0.423
C 2.237 -1.541 0.805
H 0.480 -1.567 3.697
C -0.823 1.080 -1.042
H -3.872 1.279 0.198
H 1.013 2.768 -2.400
C -2.056 1.880 -0.664
H 3.745 -2.605 2.610
C 0.697 -1.442 2.644
H 0.074 1.514 -0.600
SMILES: C[S@@](=O)[C@H]1C(=O)NC(=O)[C@@H]1c1ccc(N)cc1

29
C11H12N2O3S
C 0.045 -0.554 -0.786
H -1.440 1.966 3.188
H -2.365 0.459 3.526
H 4.400 -2.254 -1.464
H -2.348 2.739 -1.491
O -0.702 -1.388 2.323
H -2.698 0.107 1.188
C -1.738 0.438 0.781
H -0.785 0.726 4.308
H -1.969 -1.239 -0.605
C 1.924 -2.078 -0.749
S -0.522 0.064 2.082
H 2.314 -3.070 -0.565
O -1.877 2.879 1.083
C 2.266 0.216 -1.368
H -0.077 -2.620 -0.231
C -1.377 0.904 3.414
C -1.889 1.900 0.379
N -2.103 1.904 -0.984
H 4.635 -0.666 -1.898
C 0.913 0.461 -1.188
C 2.789 -1.060 -1.152
C 0.573 -1.825 -0.569
N 4.157 -1.296 -1.277
H 0.542 1.462 -1.372
H 2.922 1.019 -1.678
C -1.429 -0.298 -0.542
O -2.196 0.441 -2.754
C -1.966 0.662 -1.597
SMILES: C[S@@](=O)[C@H]1C(=O)NC(=O)[C@H]1c1ccc(N)cc1

24
C9H9NO4S
H -2.269 -1.803 2.004
H -0.982 1.549 -1.305
N -0.507 -1.020 -2.362
O 1.231 0.429 -2.777
H 0.938 3.447 2.435
H 2.683 0.748 -0.461
C 2.356 2.213 1.229
O 0.858 -1.907 0.312
H -2.107 0.041 0.199
H -0.357 -1.628 -3.152
C 2.023 1.352 0.134
S -0.189 -1.157 1.043
O -2.258 -2.177 -1.422
H -1.755 -2.942 0.715
C 0.680 1.440 -0.014
O 0.149 2.296 0.908
C -0.313 0.784 -0.899
C -1.185 -0.313 -0.256
C -1.436 -1.296 -1.384
C 1.190 2.752 1.656
C -1.432 -2.341 1.560
H -0.946 -2.956 2.314
H 3.333 2.402 1.637
C 0.293 0.084 -2.112
SMILES: C[S@@](=O)[C@@H]1C(=O)NC(=O)[C@@H]1c1ccco1

24
C9H9NO4S
H -1.594 2.554 0.802
C -0.973 2.186 1.617
O -1.777 -0.421 -0.165
C 0.716 1.113 -0.207
H -0.068 1.416 -0.899
H 0.573 -0.329 1.400
H -3.717 -0.881 -0.727
O 2.227 -2.134 0.103
C -0.576 -1.064 -0.256
C 1.900 -0.995 -0.098
C 2.068 1.185 -0.902
H -2.623 -3.216 -1.633
C -0.730 -2.272 -0.852
S 0.756 2.335 1.161
H 0.050 -2.989 -1.030
H -1.212 1.151 1.850
N 2.665 -0.050 -0.755
O 1.535 1.683 2.239
H -1.098 2.811 2.498
C -2.708 -1.250 -0.720
C -2.127 -2.390 -1.155
C 0.589 -0.326 0.304
H 3.587 -0.252 -1.108
O 2.539 2.135 -1.468
SMILES: C[S@@](=O)[C@H]1C(=O)NC(=O)[C@@H]1c1ccco1

24
C9H9NO4S
H 2.149 -2.190 -2.055
H 2.119 0.687 2.680
C 0.841 -0.903 0.093
H 1.158 -1.948 0.129
H -0.947 -1.594 1.169
O -0.831 1.642 0.487
C -2.579 0.335 0.009
S 0.451 -0.582 -1.658
O -0.281 -0.123 3.391
C 2.017 -1.143 -2.324
C -2.901 1.684 -0.346
H 1.934 -1.045 -3.404
H -3.186 -0.544 -0.115
O 2.990 0.287 0.243
C 1.940 -0.057 0.724
C 0.239 -0.194 2.313
C -1.320 0.368 0.505
H -3.819 2.046 -0.774
O -0.545 -1.625 -1.997
C -1.813 2.427 -0.038
H -1.583 3.472 -0.118
H 2.820 -0.524 -1.932
N 1.533 0.206 2.016
C -0.385 -0.680 1.002
SMILES: C[S@@](=O)[C@H]1C(=O)NC(=O)[C@H]1c1ccco1